Geometry, computed (isolated molecules, Å, at the energy minimum)

29
C10H17NS
H -1.33 -1.38 1.57
C 1.91 1.97 0.63
H -2.80 -0.63 0.94
C -0.68 -0.16 -0.72
S -0.87 0.93 -2.06
C -1.48 -1.43 -0.58
C 3.09 1.01 0.74
C -2.58 -1.51 -1.64
C -2.10 -1.46 0.81
H 0.68 2.83 -1.89
H -3.28 -0.69 -1.55
H 0.27 -2.56 0.00
H 3.87 1.44 1.37
H -1.06 -3.55 -0.61
H 2.24 2.90 0.16
C 0.36 1.92 -1.41
H -2.16 -1.50 -2.65
H 3.51 0.79 -0.24
H -2.65 -2.39 0.95
C -0.52 -2.61 -0.74
H 2.76 0.07 1.19
C 0.83 1.39 -0.24
H 0.97 1.40 2.49
H -0.07 -2.61 -1.73
N 0.23 0.21 0.13
H 0.52 3.01 1.94
H -3.13 -2.44 -1.51
C 1.34 2.30 2.01
H 2.12 2.74 2.64
SMILES: CC(C)c1csc(C(C)(C)C)n1